## Conformers, calculated (isolated molecules, atoms numbered as in the SMILES, hydrogens last, machine-learned potential, ±0.1 kcal/mol)

### CC(=O)N[C@@H]1CCC[C@H]2CNCC[C@@H]21

conformer: shape, energy above the lowest (kcal/mol)
- 1: C1-C2-N4-C5 179°; C2-N4-C5-C6 -140°, 0.00
- 2: C1-C2-N4-C5 177°; C2-N4-C5-C6 -138°, 0.06
- 3: C1-C2-N4-C5 177°; C2-N4-C5-C6 -139°, 0.86
- 4: C1-C2-N4-C5 178°; C2-N4-C5-C6 -93°, 1.32
- 5: C1-C2-N4-C5 -177°; C2-N4-C5-C6 62°, 1.95

### Cc1ccc(CC(=O)N(C)CC2CC2)cc1

- 1: C4-C5-C6-C7 -49°; C5-C6-C7-O8 99°; C6-C7-N9-C10 -178°; C7-N9-C11-C12 121°; N9-C11-C12-C13 -145°, 0.00
- 2: C4-C5-C6-C7 137°; C5-C6-C7-O8 105°; C6-C7-N9-C10 9°; C7-N9-C11-C12 -96°; N9-C11-C12-C13 78°, 0.33
- 3: C4-C5-C6-C7 141°; C5-C6-C7-O8 105°; C6-C7-N9-C10 12°; C7-N9-C11-C12 -82°; N9-C11-C12-C13 -85°, 0.79
- 4: C4-C5-C6-C7 141°; C5-C6-C7-O8 102°; C6-C7-N9-C10 -179°; C7-N9-C11-C12 -95°; N9-C11-C12-C13 -157°, 1.06
- 5: C4-C5-C6-C7 -45°; C5-C6-C7-O8 109°; C6-C7-N9-C10 1°; C7-N9-C11-C12 101°; N9-C11-C12-C13 -80°, 1.09

### O=C(O)[C@@H]1C[C@@H](CO)[C@@H](Sc2ncon2)CO1

- 1: O1-C2-O3-H18 178°; O1-C2-C4-C5 -28°; C5-C6-C7-O8 174°; C6-C7-O8-H25 -84°; C6-C9-S10-C11 -164°; C2 on C4 axial; C7 on C6 equatorial; S10 on C9 axial; hydrogen bond O3-H···O17 2.04 Å, 0.00
- 2: O1-C2-O3-H18 -179°; O1-C2-C4-C5 -60°; C5-C6-C7-O8 -57°; C6-C7-O8-H25 -173°; C6-C9-S10-C11 -68°; C2 on C4 equatorial; C7 on C6 axial; S10 on C9 equatorial; hydrogen bond O3-H···O17 1.90 Å, 2.20
- 3: O1-C2-O3-H18 -1°; O1-C2-C4-C5 109°; C5-C6-C7-O8 66°; C6-C7-O8-H25 173°; C6-C9-S10-C11 -75°; C2 on C4 equatorial; C7 on C6 axial; S10 on C9 equatorial, 2.24
- 4: O1-C2-O3-H18 1°; O1-C2-C4-C5 116°; C5-C6-C7-O8 -64°; C6-C7-O8-H25 -71°; C6-C9-S10-C11 -164°; C2 on C4 axial; C7 on C6 equatorial; S10 on C9 axial, 2.38
- 5: O1-C2-O3-H18 1°; O1-C2-C4-C5 120°; C5-C6-C7-O8 177°; C6-C7-O8-H25 -172°; C6-C9-S10-C11 96°; C2 on C4 axial; C7 on C6 equatorial; S10 on C9 axial, 2.51

### O=C(O)[C@@H]1C[C@H](CO)[C@H](Sc2ncon2)CO1

- 1: O1-C2-O3-H18 180°; O1-C2-C4-C5 -58°; C5-C6-C7-O8 -176°; C6-C7-O8-H25 85°; C6-C9-S10-C11 163°; C2 on C4 equatorial; C7 on C6 equatorial; S10 on C9 axial; hydrogen bond O3-H···O17 1.90 Å, 0.00
- 2: O1-C2-O3-H18 180°; O1-C2-C4-C5 -58°; C5-C6-C7-O8 68°; C6-C7-O8-H25 -82°; C6-C9-S10-C11 163°; C2 on C4 equatorial; C7 on C6 equatorial; S10 on C9 axial; hydrogen bond O3-H···O17 1.90 Å, 0.22
- 3: O1-C2-O3-H18 -180°; O1-C2-C4-C5 -60°; C5-C6-C7-O8 -47°; C6-C7-O8-H25 -72°; C6-C9-S10-C11 154°; C2 on C4 equatorial; C7 on C6 equatorial; S10 on C9 axial; hydrogen bond O3-H···O17 1.90 Å, 1.31
- 4: O1-C2-O3-H18 180°; O1-C2-C4-C5 -30°; C5-C6-C7-O8 51°; C6-C7-O8-H25 -84°; C6-C9-S10-C11 71°; C2 on C4 axial; C7 on C6 axial; S10 on C9 equatorial; hydrogen bond O3-H···O17 2.02 Å; hydrogen bond O8-H···O1 2.03 Å, 1.53
- 5: O1-C2-O3-H18 -1°; O1-C2-C4-C5 109°; C5-C6-C7-O8 66°; C6-C7-O8-H25 -174°; C6-C9-S10-C11 162°; C2 on C4 equatorial; C7 on C6 equatorial; S10 on C9 axial, 2.03

### C#C[C@@H]1CCCO[C@H](C(C)=O)C1

- 1: O7-C8-C9-C10 -1°, 0.00
- 2: O7-C8-C9-C10 10°, 1.09
- 3: O7-C8-C9-C10 170°, 1.13
- 4: O7-C8-C9-C10 -19°, 1.44
- 5: O7-C8-C9-C10 22°, 1.80

### O=S(=O)(Nc1cc[nH]c1)[C@@H]1CCCOCC1

- 1: O1-S2-N4-C5 -58°; S2-N4-C5-C6 -124°; O1-S2-C10-C11 -61°, 0.00
- 2: O1-S2-N4-C5 -60°; S2-N4-C5-C6 56°; O1-S2-C10-C11 -61°, 0.74
- 3: O1-S2-N4-C5 30°; S2-N4-C5-C6 134°; O1-S2-C10-C11 -53°, 0.94
- 4: O1-S2-N4-C5 -172°; S2-N4-C5-C6 125°; O1-S2-C10-C11 56°, 0.98
- 5: O1-S2-N4-C5 26°; S2-N4-C5-C6 144°; O1-S2-C10-C11 67°, 1.47